Bond lengths and angles, calculated (gas phase, atoms numbered as in the SMILES, hydrogens last)

**NC/N=C/C=C\C(=O)O**

| bond | length (Å) |
| --- | --- |
| N1-C2 | 1.443 |
| C2-N3 | 1.460 |
| N3=C4 | 1.277 |
| C4-C5 | 1.460 |
| C5=C6 | 1.343 |
| C6-C7 | 1.477 |
| C7=O8 | 1.206 |
| C7-O9 | 1.350 |

| angle | value (degrees) |
| --- | --- |
| N1-C2-N3 | 112.8 |
| C2-N3-C4 | 116.3 |
| N3-C4-C5 | 118.3 |
| C4-C5-C6 | 127.2 |
| C5-C6-C7 | 125.1 |
| C6-C7-O8 | 127.4 |
| C6-C7-O9 | 110.4 |
| O8-C7-O9 | 122.2 |

**NC/N=C\C=C/C(=O)O**

| bond | length (Å) |
| --- | --- |
| N1-C2 | 1.442 |
| C2-N3 | 1.464 |
| N3=C4 | 1.279 |
| C4-C5 | 1.468 |
| C5=C6 | 1.344 |
| C6-C7 | 1.480 |
| C7=O8 | 1.205 |
| C7-O9 | 1.350 |

| angle | value (degrees) |
| --- | --- |
| N1-C2-N3 | 113.1 |
| C2-N3-C4 | 120.0 |
| N3-C4-C5 | 125.3 |
| C4-C5-C6 | 126.6 |
| C5-C6-C7 | 125.7 |
| C6-C7-O8 | 127.6 |
| C6-C7-O9 | 110.0 |
| O8-C7-O9 | 122.4 |

**COc1ccc(-c2ccc(C#N)cc2)cc1**

| bond | length (Å) |
| --- | --- |
| C1-O2 | 1.415 |
| O2-C3 | 1.357 |
| C3:C4 | 1.397 |
| C4:C5 | 1.382 |
| C5:C6 | 1.401 |
| C6-C7 | 1.476 |
| C7:C8 | 1.399 |
| C8:C9 | 1.386 |
| C9:C10 | 1.396 |
| C10-C11 | 1.434 |
| C11#N12 | 1.158 |
| C10:C13 | 1.396 |
| C13:C14 | 1.386 |
| C6:C15 | 1.392 |
| C15:C16 | 1.393 |
| C16:C3 | 1.392 |
| C14:C7 | 1.399 |

| angle | value (degrees) |
| --- | --- |
| C1-O2-C3 | 117.0 |
| O2-C3-C4 | 115.8 |
| O2-C3-C16 | 124.5 |
| C4-C3-C16 | 119.7 |
| C3-C4-C5 | 120.1 |
| C4-C5-C6 | 121.1 |
| C5-C6-C7 | 120.9 |
| C5-C6-C15 | 118.0 |
| C7-C6-C15 | 121.1 |
| C6-C7-C8 | 120.7 |
| C6-C7-C14 | 120.8 |
| C8-C7-C14 | 118.5 |
| C7-C8-C9 | 121.0 |
| C8-C9-C10 | 119.8 |

**OCc1cnnc(COB(O)O)n1**

| bond | length (Å) |
| --- | --- |
| O1-C2 | 1.398 |
| C2-C3 | 1.503 |
| C3:C4 | 1.402 |
| C4:N5 | 1.320 |
| N5:N6 | 1.336 |
| N6:C7 | 1.327 |
| C7-C8 | 1.506 |
| C8-O9 | 1.412 |
| O9-B10 | 1.388 |
| B10-O11 | 1.353 |
| B10-O12 | 1.361 |
| C7:N13 | 1.343 |
| N13:C3 | 1.319 |

| angle | value (degrees) |
| --- | --- |
| O1-C2-C3 | 112.5 |
| C2-C3-C4 | 122.5 |
| C2-C3-N13 | 117.6 |
| C4-C3-N13 | 119.9 |
| C3-C4-N5 | 121.9 |
| C4-N5-N6 | 117.9 |
| N5-N6-C7 | 119.2 |
| N6-C7-C8 | 116.0 |
| N6-C7-N13 | 125.4 |
| C8-C7-N13 | 118.6 |
| C7-C8-O9 | 111.5 |
| C8-O9-B10 | 121.1 |
| O9-B10-O11 | 124.8 |
| O9-B10-O12 | 116.9 |